## Geometry and vibrations, computed (isolated molecules, Å, at the energy minimum)

### C[C@@H](C1CCCC1)[C@@]12C[C@](N)(F)CCC[C@H]1S[C@@H](O)N2, C15H27FN2OS

47
C[C@@H](C1CCCC1)[C@@]12C[C@](N)(F)CCC[C@H]1S[C@@H](O)N2
C -1.095 1.722 -0.411
C -0.141 0.616 0.047
C -0.086 0.539 1.586
C -1.428 0.454 2.339
C -1.201 1.239 3.631
C -0.364 2.425 3.163
C 0.625 1.793 2.178
C -0.437 -0.705 -0.714
C -0.290 -0.507 -2.237
C 1.033 0.003 -2.841
N 0.893 1.363 -3.231
F 1.213 -0.812 -4.004
C 2.349 -0.136 -2.079
C 2.651 -1.478 -1.425
C 1.914 -1.727 -0.110
C 0.425 -1.932 -0.326
S -0.427 -2.740 1.054
C -1.999 -2.426 0.175
O -3.109 -2.444 1.015
N -1.829 -1.130 -0.453
H -1.010 2.591 0.241
H -0.860 2.052 -1.420
H -2.129 1.382 -0.379
H 0.861 0.924 -0.255
H 0.494 -0.338 1.867
H -2.230 0.918 1.764
H -1.701 -0.582 2.533
H -0.624 0.635 4.335
H -2.128 1.530 4.123
H 0.128 2.958 3.976
H -1.008 3.137 2.642
H 1.529 1.484 2.707
H 0.936 2.492 1.402
H -1.077 0.169 -2.577
H -0.488 -1.474 -2.699
H 0.109 1.481 -3.858
H 1.728 1.693 -3.696
H 3.117 0.069 -2.828
H 2.415 0.661 -1.340
H 2.439 -2.287 -2.127
H 3.723 -1.513 -1.227
H 2.318 -2.632 0.347
H 2.102 -0.910 0.588
H 0.327 -2.638 -1.157
H -2.164 -3.240 -0.533
H -3.093 -1.608 1.493
H -2.408 -1.067 -1.280

Vibrational wavenumbers, cm⁻¹: 37, 43, 75, 80, 100, 135, 148, 158, 182, 209, 228, 251, 260, 273, 280, 295, 306, 312, 330, 332, 375, 399, 416, 425, 433, 469, 472, 504, 514, 538, 553, 566, 597, 621, 656, 693, 720, 759, 782, 811, 821, 833, 838, 856, 878, 880, 914, 922, 928, 929, 964, 969, 976, 1001, 1025, 1033, 1044, 1060, 1062, 1076, 1087, 1097, 1114, 1126, 1131, 1146, 1162, 1173, 1192, 1196, 1214, 1234, 1248, 1249, 1262, 1278, 1284, 1294, 1300, 1307, 1316, 1324, 1334, 1337, 1348, 1351, 1363, 1369, 1381, 1388, 1392, 1397, 1409, 1410, 1426, 1443, 1462, 1488, 1491, 1494, 1496, 1497, 1499, 1500, 1516, 1520, 1529, 1673, 3001, 3031, 3036, 3037, 3040, 3040, 3042, 3044, 3044, 3047, 3056, 3072, 3079, 3082, 3088, 3094, 3096, 3096, 3101, 3112, 3113, 3116, 3137, 3511, 3541, 3602, 3786
Zero-point energy: 11.384 eV
Entropy at 298.15 K (vibrations below 60 cm^-1 counted as 60): 585.8 J/(mol K)
Rotational constants (GHz): 0.420, 0.259, 0.212

### C[C@@H]([C@@H]1CCC[C@@H]2CCCC[C@@H]21)N(N)c1cccc2c1CCC2, C21H32N2

55
C[C@@H]([C@@H]1CCC[C@@H]2CCCC[C@@H]21)N(N)c1cccc2c1CCC2
C -0.638 -0.595 -3.725
C -0.265 -0.194 -2.304
C -1.494 0.049 -1.409
C -2.451 1.097 -1.983
C -3.676 1.284 -1.089
C -3.299 1.580 0.358
C -2.370 0.498 0.906
C -2.014 0.695 2.397
C -0.582 1.191 2.611
C -0.242 2.258 1.582
C -0.242 1.667 0.161
C -1.109 0.400 0.039
N 0.627 -1.220 -1.740
N -0.057 -2.413 -1.445
C 1.743 -0.831 -0.980
C 2.590 0.134 -1.559
C 3.683 0.654 -0.889
C 3.997 0.212 0.394
C 3.208 -0.779 0.951
C 2.102 -1.329 0.285
C 1.451 -2.365 1.188
C 2.538 -2.661 2.233
C 3.345 -1.365 2.332
H 0.267 -0.794 -4.297
H -1.197 0.190 -4.231
H -1.241 -1.502 -3.711
H 0.316 0.728 -2.339
H -2.044 -0.899 -1.374
H -2.783 0.795 -2.976
H -1.932 2.052 -2.105
H -4.308 2.079 -1.488
H -4.270 0.366 -1.115
H -2.810 2.556 0.423
H -4.198 1.638 0.976
H -2.907 -0.453 0.804
H -2.706 1.420 2.833
H -2.163 -0.239 2.942
H 0.127 0.363 2.515
H -0.473 1.578 3.625
H -0.980 3.061 1.661
H 0.729 2.707 1.794
H 0.781 1.414 -0.117
H -0.573 2.427 -0.549
H -0.516 -0.430 0.435
H -0.346 -2.447 -0.474
H 0.570 -3.187 -1.616
H 2.379 0.466 -2.566
H 4.298 1.397 -1.377
H 4.841 0.620 0.934
H 1.147 -3.273 0.675
H 0.560 -1.949 1.672
H 3.182 -3.456 1.855
H 2.126 -2.987 3.187
H 2.896 -0.686 3.063
H 4.381 -1.523 2.626

Vibrational wavenumbers, cm⁻¹: 26, 38, 54, 94, 98, 112, 128, 154, 161, 169, 189, 202, 225, 237, 261, 274, 278, 309, 313, 325, 345, 360, 375, 391, 433, 452, 465, 481, 503, 505, 548, 560, 568, 585, 614, 636, 641, 686, 723, 762, 786, 800, 806, 843, 856, 864, 868, 882, 890, 891, 903, 906, 915, 932, 950, 952, 969, 981, 991, 1005, 1034, 1035, 1048, 1058, 1061, 1070, 1081, 1087, 1098, 1117, 1124, 1142, 1155, 1157, 1162, 1171, 1173, 1193, 1195, 1207, 1220, 1232, 1237, 1260, 1262, 1270, 1281, 1294, 1298, 1307, 1315, 1320, 1328, 1333, 1336, 1346, 1350, 1353, 1355, 1364, 1369, 1372, 1383, 1386, 1387, 1391, 1401, 1407, 1412, 1414, 1471, 1488, 1488, 1491, 1493, 1494, 1496, 1500, 1502, 1505, 1507, 1510, 1511, 1519, 1621, 1642, 1681, 2994, 3001, 3005, 3014, 3016, 3021, 3022, 3024, 3025, 3029, 3035, 3045, 3052, 3052, 3064, 3065, 3073, 3075, 3077, 3084, 3090, 3094, 3102, 3103, 3113, 3123, 3134, 3178, 3189, 3202, 3462, 3568
Zero-point energy: 13.618 eV
Entropy at 298.15 K (vibrations below 60 cm^-1 counted as 60): 612.5 J/(mol K)
Rotational constants (GHz): 0.378, 0.225, 0.183

### C[C@@H]([C@@H]1CCC[C@@H]2CCCC[C@H]21)N(N)c1cccc2c1CCC2, C21H32N2

55
C[C@@H]([C@@H]1CCC[C@@H]2CCCC[C@H]21)N(N)c1cccc2c1CCC2
C -1.754 1.669 0.676
C -0.907 0.475 0.237
C -1.658 -0.514 -0.666
C -2.991 -0.947 -0.054
C -2.802 -1.734 1.247
C -1.648 -2.751 1.138
C -1.304 -3.032 -0.318
C -0.287 -4.152 -0.500
C -0.029 -4.409 -1.982
C 0.407 -3.138 -2.705
C -0.569 -1.988 -2.469
C -0.779 -1.751 -0.977
N 0.351 0.895 -0.409
N 0.216 1.695 -1.570
C 1.341 1.371 0.494
C 1.969 0.414 1.301
C 2.952 0.767 2.214
C 3.352 2.096 2.338
C 2.732 3.048 1.546
C 1.722 2.706 0.638
C 1.212 3.953 -0.049
C 1.709 5.081 0.871
C 2.992 4.531 1.507
H -1.133 2.390 1.208
H -2.225 2.169 -0.174
H -2.552 1.358 1.348
H -0.593 -0.060 1.135
H -1.878 0.007 -1.604
H -3.641 -0.088 0.115
H -3.509 -1.573 -0.783
H -3.733 -2.251 1.482
H -2.616 -1.047 2.075
H -1.906 -3.677 1.654
H -0.750 -2.364 1.630
H -2.221 -3.343 -0.835
H -0.643 -5.063 -0.014
H 0.648 -3.869 -0.005
H -0.951 -4.784 -2.439
H 0.724 -5.188 -2.109
H 0.515 -3.331 -3.774
H 1.392 -2.837 -2.337
H -0.188 -1.079 -2.943
H -1.533 -2.211 -2.939
H 0.211 -1.560 -0.546
H -0.580 2.322 -1.500
H 0.044 1.071 -2.347
H 1.686 -0.624 1.185
H 3.418 0.000 2.818
H 4.123 2.377 3.043
H 0.130 3.970 -0.163
H 1.642 4.032 -1.049
H 1.861 6.020 0.342
H 0.971 5.253 1.656
H 3.859 4.739 0.873
H 3.197 4.953 2.490

Vibrational wavenumbers, cm⁻¹: 28, 29, 38, 74, 80, 103, 141, 155, 159, 186, 197, 213, 242, 255, 267, 281, 287, 296, 316, 329, 362, 368, 374, 405, 427, 457, 469, 485, 499, 517, 528, 563, 567, 586, 604, 629, 651, 697, 734, 780, 792, 801, 807, 837, 846, 858, 864, 875, 891, 894, 903, 905, 922, 934, 944, 951, 981, 984, 997, 1007, 1024, 1028, 1044, 1062, 1068, 1078, 1082, 1084, 1104, 1112, 1116, 1127, 1146, 1152, 1158, 1174, 1179, 1184, 1195, 1204, 1208, 1210, 1247, 1249, 1260, 1269, 1273, 1287, 1292, 1297, 1312, 1318, 1321, 1326, 1330, 1340, 1346, 1349, 1362, 1363, 1367, 1376, 1378, 1385, 1388, 1393, 1397, 1400, 1408, 1416, 1475, 1483, 1484, 1488, 1490, 1491, 1494, 1498, 1503, 1505, 1508, 1509, 1514, 1523, 1628, 1647, 1681, 2981, 2997, 3002, 3007, 3011, 3016, 3018, 3020, 3026, 3028, 3038, 3045, 3047, 3048, 3053, 3059, 3063, 3063, 3071, 3077, 3081, 3089, 3093, 3095, 3102, 3111, 3123, 3171, 3181, 3197, 3452, 3558
Zero-point energy: 13.601 eV
Entropy at 298.15 K (vibrations below 60 cm^-1 counted as 60): 614.3 J/(mol K)
Rotational constants (GHz): 0.489, 0.147, 0.141

### C[C@@H]([C@@H]1CCC[C@H]2CCCC[C@@H]21)N(N)c1cccc2c1CCC2, C21H32N2

55
C[C@@H]([C@@H]1CCC[C@H]2CCCC[C@@H]21)N(N)c1cccc2c1CCC2
C 2.312 1.507 -1.661
C 1.106 0.741 -1.109
C 1.207 -0.767 -1.348
C 1.463 -1.155 -2.803
C 1.905 -2.626 -2.880
C 1.199 -3.496 -1.825
C -0.166 -2.903 -1.523
C -1.119 -3.797 -0.743
C -2.491 -3.130 -0.652
C -2.399 -1.714 -0.090
C -1.365 -0.852 -0.817
C -0.008 -1.557 -0.796
N 0.898 0.977 0.323
N 1.995 0.673 1.165
C 0.220 2.144 0.731
C -0.150 3.162 -0.157
C -0.879 4.267 0.280
C -1.255 4.397 1.610
C -0.905 3.380 2.491
C -0.187 2.267 2.067
C -0.015 1.290 3.200
C -1.081 1.750 4.209
C -1.230 3.259 3.958
H 3.249 0.999 -1.424
H 2.258 1.599 -2.744
H 2.352 2.513 -1.242
H 0.203 1.098 -1.604
H 2.093 -1.106 -0.795
H 2.232 -0.527 -3.252
H 0.552 -0.995 -3.386
H 2.987 -2.683 -2.744
H 1.695 -3.014 -3.877
H 1.108 -4.524 -2.181
H 1.785 -3.537 -0.903
H -0.649 -2.702 -2.488
H -0.718 -3.972 0.260
H -1.206 -4.772 -1.228
H -3.170 -3.730 -0.044
H -2.922 -3.087 -1.657
H -2.114 -1.765 0.966
H -3.378 -1.234 -0.127
H -1.679 -0.689 -1.854
H -1.314 0.122 -0.332
H 0.206 -1.784 0.257
H 2.854 1.054 0.779
H 2.093 -0.333 1.214
H 0.128 3.110 -1.199
H -1.148 5.032 -0.436
H -1.823 5.255 1.944
H 0.991 1.364 3.616
H -0.148 0.257 2.877
H -0.820 1.512 5.239
H -2.028 1.258 3.981
H -2.219 3.640 4.208
H -0.502 3.823 4.548

Vibrational wavenumbers, cm⁻¹: 22, 31, 54, 72, 105, 128, 147, 156, 160, 174, 202, 207, 209, 236, 254, 257, 279, 309, 319, 328, 337, 374, 384, 415, 421, 449, 459, 477, 503, 511, 533, 561, 579, 600, 615, 621, 640, 690, 731, 773, 782, 795, 806, 828, 845, 857, 874, 876, 887, 888, 898, 910, 928, 932, 939, 959, 974, 976, 998, 1020, 1022, 1039, 1051, 1061, 1068, 1082, 1090, 1091, 1102, 1111, 1113, 1128, 1148, 1151, 1169, 1180, 1183, 1189, 1199, 1204, 1211, 1227, 1242, 1250, 1269, 1272, 1276, 1288, 1299, 1303, 1314, 1316, 1323, 1326, 1330, 1344, 1346, 1352, 1358, 1365, 1368, 1376, 1380, 1383, 1388, 1391, 1399, 1409, 1415, 1417, 1479, 1485, 1488, 1490, 1492, 1493, 1494, 1504, 1506, 1507, 1508, 1510, 1515, 1516, 1632, 1640, 1681, 2969, 2978, 2990, 3007, 3012, 3015, 3019, 3020, 3025, 3031, 3032, 3038, 3046, 3048, 3060, 3066, 3070, 3075, 3077, 3083, 3086, 3092, 3098, 3104, 3106, 3109, 3126, 3176, 3192, 3210, 3434, 3554
Zero-point energy: 13.608 eV
Entropy at 298.15 K (vibrations below 60 cm^-1 counted as 60): 613.3 J/(mol K)
Rotational constants (GHz): 0.435, 0.167, 0.143

### C[C@@H]([C@@H]1CCC[C@H]2CCCC[C@H]21)N(N)c1cccc2c1CCC2, C21H32N2

55
C[C@@H]([C@@H]1CCC[C@H]2CCCC[C@H]21)N(N)c1cccc2c1CCC2
C -2.460 -1.689 -1.817
C -1.382 -0.864 -1.128
C -0.028 -0.932 -1.868
C 0.516 -2.367 -1.925
C 0.963 -2.875 -0.556
C 2.006 -1.943 0.055
C 1.492 -0.504 0.131
C 2.516 0.462 0.730
C 3.687 0.740 -0.208
C 3.192 1.242 -1.559
C 2.209 0.254 -2.179
C 1.023 0.001 -1.245
N -1.877 0.511 -0.965
N -1.928 1.183 -2.203
C -1.559 1.256 0.183
C -1.166 2.601 0.100
C -0.876 3.347 1.239
C -0.981 2.790 2.506
C -1.415 1.474 2.601
C -1.710 0.712 1.472
C -2.239 -0.640 1.895
C -2.650 -0.403 3.356
C -1.680 0.677 3.852
H -2.205 -2.747 -1.836
H -2.600 -1.344 -2.840
H -3.404 -1.576 -1.286
H -1.242 -1.248 -0.124
H -0.215 -0.600 -2.894
H -0.222 -3.039 -2.361
H 1.375 -2.385 -2.600
H 0.103 -2.951 0.116
H 1.369 -3.883 -0.651
H 2.917 -1.989 -0.547
H 2.278 -2.280 1.058
H 0.625 -0.506 0.799
H 2.008 1.406 0.951
H 2.878 0.067 1.683
H 4.273 -0.171 -0.356
H 4.358 1.471 0.246
H 4.033 1.415 -2.233
H 2.691 2.206 -1.421
H 1.837 0.635 -3.134
H 2.734 -0.678 -2.402
H 0.565 0.980 -1.074
H -2.682 1.857 -2.162
H -1.066 1.695 -2.376
H -1.082 3.083 -0.862
H -0.572 4.379 1.123
H -0.765 3.373 3.391
H -1.453 -1.403 1.851
H -3.061 -0.985 1.268
H -3.667 -0.009 3.381
H -2.625 -1.312 3.954
H -0.751 0.226 4.211
H -2.087 1.282 4.661

Vibrational wavenumbers, cm⁻¹: 26, 38, 49, 92, 100, 121, 141, 163, 169, 180, 189, 210, 223, 240, 276, 281, 304, 313, 339, 360, 368, 373, 384, 401, 443, 455, 479, 489, 505, 513, 529, 552, 584, 605, 606, 626, 656, 704, 726, 761, 779, 812, 814, 834, 854, 861, 867, 877, 880, 892, 897, 906, 920, 931, 936, 954, 974, 982, 1002, 1009, 1015, 1024, 1037, 1050, 1062, 1064, 1069, 1086, 1094, 1103, 1114, 1132, 1142, 1152, 1154, 1174, 1177, 1188, 1197, 1207, 1211, 1240, 1242, 1260, 1273, 1277, 1282, 1288, 1299, 1303, 1308, 1318, 1332, 1333, 1337, 1344, 1349, 1358, 1360, 1365, 1369, 1379, 1382, 1389, 1391, 1397, 1402, 1409, 1416, 1419, 1478, 1485, 1486, 1488, 1491, 1493, 1494, 1500, 1502, 1506, 1507, 1510, 1511, 1518, 1629, 1637, 1676, 2998, 3008, 3011, 3017, 3018, 3021, 3022, 3022, 3025, 3028, 3030, 3041, 3047, 3052, 3059, 3063, 3065, 3071, 3073, 3080, 3083, 3092, 3095, 3112, 3122, 3134, 3168, 3177, 3194, 3208, 3408, 3548
Zero-point energy: 13.628 eV
Entropy at 298.15 K (vibrations below 60 cm^-1 counted as 60): 605.3 J/(mol K)
Rotational constants (GHz): 0.348, 0.231, 0.205

### C[C@@H]([C@@H]1CCC[C@@H]2CCO[C@@H]21)n1cc(Cc2cncnc2)nc1Cl, C18H23ClN4O

47
C[C@@H]([C@@H]1CCC[C@@H]2CCO[C@@H]21)n1cc(Cc2cncnc2)nc1Cl
C 0.809 3.855 -0.354
C 0.313 2.441 -0.087
C 0.124 1.588 -1.351
C -0.901 2.203 -2.301
C -1.133 1.301 -3.509
C -1.638 -0.065 -3.069
C -0.655 -0.757 -2.129
C -1.315 -1.893 -1.343
C -1.919 -1.168 -0.124
O -1.399 0.167 -0.138
C -0.248 0.159 -0.979
N 1.165 1.728 0.876
C 0.659 1.044 1.961
C 1.666 0.252 2.431
C 1.602 -0.807 3.483
C 0.958 -2.058 2.938
C 1.371 -2.632 1.736
N 0.781 -3.703 1.207
C -0.242 -4.207 1.901
N -0.728 -3.755 3.054
C -0.116 -2.679 3.559
N 2.797 0.423 1.660
C 2.448 1.296 0.751
Cl 3.503 1.853 -0.470
H 1.030 4.357 0.587
H 0.037 4.424 -0.867
H 1.706 3.859 -0.968
H -0.653 2.499 0.413
H 1.086 1.535 -1.872
H -0.560 3.184 -2.631
H -1.845 2.346 -1.768
H -1.846 1.767 -4.190
H -0.194 1.187 -4.061
H -1.825 -0.709 -3.931
H -2.594 0.062 -2.554
H 0.222 -1.098 -2.683
H -0.572 -2.621 -1.019
H -2.072 -2.413 -1.929
H -3.004 -1.093 -0.167
H -1.638 -1.660 0.811
H 0.589 -0.307 -0.440
H -0.373 1.147 2.244
H 1.033 -0.461 4.347
H 2.616 -1.019 3.821
H 2.197 -2.202 1.181
H -0.730 -5.076 1.479
H -0.509 -2.295 4.493

Vibrational wavenumbers, cm⁻¹: 21, 28, 35, 47, 57, 65, 82, 116, 149, 161, 176, 181, 195, 220, 226, 232, 274, 283, 309, 313, 350, 366, 384, 408, 419, 438, 466, 480, 516, 552, 606, 637, 650, 671, 689, 696, 722, 731, 746, 760, 792, 805, 817, 837, 884, 895, 906, 914, 923, 946, 947, 967, 981, 1000, 1012, 1018, 1030, 1035, 1046, 1063, 1066, 1074, 1103, 1115, 1128, 1135, 1152, 1160, 1175, 1188, 1192, 1196, 1204, 1218, 1230, 1234, 1247, 1252, 1269, 1290, 1292, 1307, 1324, 1330, 1351, 1355, 1359, 1367, 1372, 1380, 1383, 1386, 1396, 1400, 1408, 1419, 1428, 1444, 1464, 1468, 1478, 1486, 1491, 1493, 1501, 1506, 1507, 1510, 1532, 1604, 1610, 1631, 2964, 3017, 3025, 3028, 3028, 3034, 3055, 3055, 3056, 3066, 3078, 3081, 3082, 3089, 3090, 3104, 3118, 3133, 3146, 3156, 3165, 3188, 3277
Zero-point energy: 10.782 eV
Entropy at 298.15 K (vibrations below 60 cm^-1 counted as 60): 633.0 J/(mol K)
Rotational constants (GHz): 0.304, 0.202, 0.144